Bond dissociation enthalpy by substituent, calculated (isolated molecules, 298.15 K, machine-learned potential, ±2 kJ/mol)

substituent: molecule; product; bond dissociation enthalpy (kJ/mol)
tert-butyl: CN(CC(F)(F)F)C(=O)CC(C)(C)C; CN(CC(F)(F)F)C(=O)[CH]C(C)(C)C + [H]; 397
hydroxy: CN(CC(F)(F)F)C(=O)CO; CN(CC(F)(F)F)C(=O)[CH]O + [H]; 354
4-pyridyl: CN(CC(F)(F)F)C(=O)Cc1ccncc1; CN(CC(F)(F)F)C(=O)[CH]c1ccncc1 + [H]; 372
methyl: CCC(=O)N(C)CC(F)(F)F; C[CH]C(=O)N(C)CC(F)(F)F + [H]; 394
isopropyl: CC(C)CC(=O)N(C)CC(F)(F)F; CC(C)[CH]C(=O)N(C)CC(F)(F)F + [H]; 396
mercapto: CN(CC(F)(F)F)C(=O)CS; CN(CC(F)(F)F)C(=O)[CH]S + [H]; 354
ethyl: CCCC(=O)N(C)CC(F)(F)F; CC[CH]C(=O)N(C)CC(F)(F)F + [H]; 396
vinyl: C=CCC(=O)N(C)CC(F)(F)F; C=C[CH]C(=O)N(C)CC(F)(F)F + [H]; 347
H: CC(=O)N(C)CC(F)(F)F; [CH2]C(=O)N(C)CC(F)(F)F + [H]; 414
ethynyl: C#CCC(=O)N(C)CC(F)(F)F; C#C[CH]C(=O)N(C)CC(F)(F)F + [H]; 367
acetyl: CC(=O)CC(=O)N(C)CC(F)(F)F; CC(=O)[CH]C(=O)N(C)CC(F)(F)F + [H]; 396
carbamoyl: CN(CC(F)(F)F)C(=O)CC(N)=O; CN(CC(F)(F)F)C(=O)[CH]C(N)=O + [H]; 391

acetoxy: CC(=O)OCCc1cccc(C(C)C)c1; CC(=O)OC[CH]c1cccc(C(C)C)c1 + [H]; 373
tert-butyl: CC(C)c1cccc(CCC(C)(C)C)c1; CC(C)c1cccc([CH]CC(C)(C)C)c1 + [H]; 366
ethynyl: C#CCCc1cccc(C(C)C)c1; C#CC[CH]c1cccc(C(C)C)c1 + [H]; 374
cyano: CC(C)c1cccc(CCC#N)c1; CC(C)c1cccc([CH]CC#N)c1 + [H]; 376
bromo: CC(C)c1cccc(CCBr)c1; CC(C)c1cccc([CH]CBr)c1 + [H]; 363
methyl: CCCc1cccc(C(C)C)c1; CC[CH]c1cccc(C(C)C)c1 + [H]; 368
fluoro: CC(C)c1cccc(CCF)c1; CC(C)c1cccc([CH]CF)c1 + [H]; 375
carbamoyl: CC(C)c1cccc(CCC(N)=O)c1; CC(C)c1cccc([CH]CC(N)=O)c1 + [H]; 374
hydroxy: CC(C)c1cccc(CCO)c1; CC(C)c1cccc([CH]CO)c1 + [H]; 378
formyl: CC(C)c1cccc(CCC=O)c1; CC(C)c1cccc([CH]CC=O)c1 + [H]; 368
methoxy: COCCc1cccc(C(C)C)c1; COC[CH]c1cccc(C(C)C)c1 + [H]; 375
benzyl: CC(C)c1cccc(CCCc2ccccc2)c1; CC(C)c1cccc([CH]CCc2ccccc2)c1 + [H]; 375

aminomethyl: NCCC(CO)c1ccc(F)cc1; NCCC([CH]O)c1ccc(F)cc1 + [H]; 383
4-aminophenyl: Nc1ccc(CC(CO)c2ccc(F)cc2)cc1; Nc1ccc(CC([CH]O)c2ccc(F)cc2)cc1 + [H]; 399
propynyl: CC#CCC(CO)c1ccc(F)cc1; CC#CCC([CH]O)c1ccc(F)cc1 + [H]; 393
isopropyl: CC(C)CC(CO)c1ccc(F)cc1; CC(C)CC([CH]O)c1ccc(F)cc1 + [H]; 396
trifluoromethoxy: OCC(COC(F)(F)F)c1ccc(F)cc1; O[CH]C(COC(F)(F)F)c1ccc(F)cc1 + [H]; 401
H: CC(CO)c1ccc(F)cc1; CC([CH]O)c1ccc(F)cc1 + [H]; 397
isopropenyl: C=C(C)CC(CO)c1ccc(F)cc1; C=C(C)CC([CH]O)c1ccc(F)cc1 + [H]; 396
methoxy: COCC(CO)c1ccc(F)cc1; COCC([CH]O)c1ccc(F)cc1 + [H]; 390